# Tautomeric equilibria (calculated, isolated molecules, 298.15 K, ±0.3 to 0.7 kcal/mol)

tautomer A,tautomer B,ΔH (A to B) (kcal/mol),ΔG (A to B) (kcal/mol)
OC(=Cc1ccc(F)cc1)CCCl,OC(=CCCl)Cc1ccc(F)cc1,2.1,2.0
OC(=Cc1ccc(F)cc1)CCCl,O=C(CCCl)Cc1ccc(F)cc1,-7.1,-7.6
OC(=Cc1ccco1)COc1ccccc1,OC(=COc1ccccc1)Cc1ccco1,4.1,3.4
OC(=Cc1ccco1)COc1ccccc1,O=C(COc1ccccc1)Cc1ccco1,-2.8,-3.3
OC(=Cc1cccs1)CCF,OC(=CCF)Cc1cccs1,3.5,3.1
OC(=Cc1cccs1)CCF,O=C(CCF)Cc1cccs1,-5.7,-6.6
OC(=Cc1cccs1)COC(F)(F)F,OC(=COC(F)(F)F)Cc1cccs1,2.7,2.5
OC(=Cc1cccs1)COC(F)(F)F,O=C(COC(F)(F)F)Cc1cccs1,-5.5,-5.5
OC(=Cc1ccncc1)Cc1cccs1,O=C(Cc1ccncc1)Cc1cccs1,-7.2,-7.2
OC(=Cc1ccncc1)Cc1cccs1,O=C(C=C1C=CNC=C1)Cc1cccs1,4.8,4.6
OC(=Cc1ccncc1)Cc1cccs1,OC(=Cc1cccs1)Cc1ccncc1,-0.7,-0.9
OC(=Cc1ccncc1)Cc1cccs1,OC(=Cc1cccs1)C=C1C=CNC=C1,13.9,13.6
OC=C(O)CO,O=C(CO)CO,-8.7,-8.9
OC=C(O)CO,O=CC(O)CO,-6.2,-6.0